Calculated heats of reaction (gas phase, 298.15 K, ±3 kJ/mol)

reaction	type	heat of reaction (kJ/mol)	ΔG (kJ/mol)
CN(C)CN=CCO + [H][H] -> CN(C)CNCCO	hydrogenation of the C=N bond	-96	-56
CN(C)CN=CCO + ClCl -> CN(C)C(Cl)N=CCO + Cl	chlorination of a saturated carbon	-144	-143
CN(C)CN=CC[N+](=O)[O-] + ClCl -> CN(CCl)CN=CC[N+](=O)[O-] + Cl	chlorination of a saturated carbon	-138	-135
CN(C)CN=CC[N+](=O)[O-] + C -> CC=NCN(C)C + C[N+](=O)[O-]	exchange of groups with methane	4	-8
COC(=O)CC=NCBr + Cl -> COC(=O)CC=NCCl + Br	exchange of bromine for chlorine	9	8
COC(=O)CC=NCBr + C -> CC=NCBr + COC(C)=O	exchange of groups with methane	3	-9